Distorted molecules, computed positions (Å) and forces (eV/Å, ±0.009). Atoms in the order of the SMILES, hydrogens last

CN(C)/C=C/CCc1ccccc1:

Energy above the relaxed shape: 11.242 eV

30
positions, forces
C 0.764 -2.114 2.377 2.333 -5.572 6.394
N 1.485 -1.734 1.364 -1.720 -4.636 -9.210
C 2.575 -1.018 1.313 1.185 6.457 5.902
C 0.837 -1.748 0.111 7.446 4.340 -1.243
C -0.389 -1.692 0.020 -12.936 -1.183 -1.187
C -1.335 -1.497 -1.331 1.709 2.828 0.342
C -2.242 -0.116 -1.369 10.317 -4.838 17.627
C -1.231 1.084 -0.965 -4.185 -3.075 -2.646
C -1.098 1.820 0.150 0.491 -2.618 6.876
C -0.057 2.753 0.471 -2.632 -6.156 -12.934
C 0.409 3.154 -0.875 2.747 5.723 9.695
C 0.176 2.582 -2.015 1.706 2.423 -4.161
C -0.756 1.571 -2.094 3.676 2.217 -0.949
H 0.084 -3.010 2.441 1.131 0.079 -1.486
H 1.594 -2.398 3.185 -1.989 0.732 -0.765
H 0.128 -1.463 2.745 -2.897 4.220 2.158
H 2.112 0.086 1.737 1.826 -1.200 -1.137
H 3.069 -0.798 0.442 0.763 -0.191 -2.166
H 3.226 -1.224 2.139 0.895 -0.457 0.215
H 1.305 -1.007 -0.756 -0.213 -2.677 1.935
H -1.086 -1.971 0.916 1.352 0.492 -1.595
H -0.619 -1.312 -2.150 -0.030 -0.265 0.138
H -1.873 -2.369 -1.610 -0.624 -0.730 0.246
H -3.006 -0.128 -0.263 1.983 -0.369 -2.949
H -2.832 0.169 -1.930 -9.630 4.051 -10.977
H -1.610 1.252 1.077 0.680 1.673 -1.747
H -0.266 3.119 1.288 -0.342 4.685 8.095
H 0.912 4.171 -0.521 -0.005 -1.830 -2.609
H 0.759 3.192 -2.857 -1.815 -2.005 1.092
H -0.785 1.281 -3.055 -1.226 -2.118 -2.955

COCC(=O)CN(C)C:

Energy above the relaxed shape: 1.469 eV

22
positions, forces
C 3.609 -0.465 -0.263 -2.796 -4.551 1.211
O 2.593 -0.079 -1.135 1.007 1.092 -0.383
C 1.494 0.305 -0.466 -4.436 1.222 0.893
C 0.563 -0.930 -0.046 -0.135 5.183 1.012
O 0.915 -2.015 -0.232 1.034 -4.380 -0.845
C -0.715 -0.592 0.740 0.318 1.391 -0.076
N -1.429 0.560 0.119 0.805 1.323 4.218
C -2.056 0.256 -1.060 3.604 -1.442 -3.815
C -2.443 1.065 1.065 -1.677 -2.039 -0.680
H 3.178 -1.473 0.255 1.458 1.880 -1.030
H 4.430 -0.697 -0.841 1.810 -0.488 -1.036
H 3.845 0.130 0.557 0.177 1.893 1.009
H 0.807 0.979 -1.097 1.143 -0.997 0.534
H 1.583 0.940 0.480 0.603 -0.782 -0.947
H -1.318 -1.480 0.740 -0.531 -0.661 0.102
H -0.434 -0.352 1.818 -0.303 -0.122 -1.436
H -2.527 1.070 -1.532 -0.609 1.083 -0.320
H -2.679 -0.564 -0.987 -1.899 -1.869 0.120
H -1.193 -0.103 -1.796 -1.786 0.688 0.981
H -2.033 1.295 2.014 0.536 0.371 0.777
H -3.016 1.905 0.666 0.452 0.052 -0.096
H -3.258 0.236 1.247 1.227 1.155 -0.192

C/N=C(\C=O)CC1CC1:

Energy above the relaxed shape: 6.164 eV

20
positions, forces
C 1.163 0.227 2.794 -5.312 -6.288 0.277
N 0.215 -0.384 1.717 2.494 -0.581 0.474
C -0.368 0.262 0.773 2.852 4.334 6.791
C -0.526 1.857 1.093 -2.854 -5.954 -7.600
O -1.169 2.524 0.344 -1.372 1.214 -0.813
C -0.942 -0.388 -0.299 -8.119 0.653 4.432
C -0.480 0.038 -1.474 4.271 -13.340 -4.710
C -0.463 -1.138 -2.559 5.441 8.360 -0.906
C 0.937 -0.898 -2.019 -5.446 -2.526 5.082
H 1.395 1.143 2.763 2.308 6.867 -1.349
H 1.938 -0.422 3.107 0.894 -0.786 -0.752
H 0.550 0.230 3.685 -0.507 -0.262 0.492
H -0.033 2.273 1.775 4.113 2.884 6.306
H -1.120 -1.399 0.024 0.349 -0.625 -0.884
H -2.139 0.162 -0.215 2.409 -1.635 -0.311
H -0.426 0.843 -1.853 0.223 10.815 -4.172
H -0.536 -0.935 -3.594 -0.288 0.845 -0.860
H -0.911 -1.931 -2.387 -3.946 -7.257 2.355
H 1.674 -0.384 -2.413 3.016 2.466 -2.502
H 1.270 -1.547 -1.143 -0.525 0.813 -1.349